# Geometry (computed, gas phase, Å, at the energy minimum)

23
C6H13N3O
C 2.5412 -1.1903 -0.0985
N 1.4555 -0.3908 -0.2056
C -1.5381 2.3716 0.0519
H -1.2378 3.2150 -0.5664
H 4.5698 -0.7551 -0.5495
H -2.3188 -1.3740 -0.9110
H 0.0886 -1.3951 -1.4338
H -0.0572 -1.7456 0.2675
H 4.2112 -0.8636 1.1672
H -2.5601 2.0922 -0.2117
H -2.9174 0.2573 -1.0923
N -3.0330 -0.5173 0.8382
H -1.5263 2.7136 1.0869
H -3.0174 0.3638 1.3351
C -0.9115 0.1202 -0.3232
C 3.8418 -0.4924 0.2138
C 0.1519 -0.9379 -0.4412
O 2.4694 -2.4009 -0.2416
H -2.5608 -1.1895 1.4290
N -0.5511 1.3189 -0.0942
H 1.4933 0.6023 -0.0429
H 3.7414 0.5894 0.2628
C -2.3345 -0.3915 -0.4405

Structure: C/N=C(\CN)CNC(C)=O

18
C4H9N3O2
O 0.3302 -2.6976 -2.2373
N 0.2664 1.1090 -1.6894
C -0.5386 0.5344 2.4465
H -1.0609 1.3967 -0.0252
H 0.0565 1.4502 2.4142
C 0.2347 -0.2378 0.3821
H 1.7199 -0.9987 -1.0011
N -0.1001 -1.8461 -1.4828
C 0.8491 -1.3283 -0.4431
H 1.0905 -2.1776 0.1878
N 0.0227 -0.5126 1.6065
H -1.5541 0.7821 2.1299
H -0.5195 0.7502 -2.2139
C -0.0335 1.1042 -0.2630
H 0.4351 2.0514 -2.0081
H -0.5755 0.1819 3.4721
O -1.2382 -1.3957 -1.5023
H 0.6152 1.8343 0.2272

Structure: C/N=C(\CN)C[N+](=O)[O-]

19
C4H12N2Si
Si -0.2922 -0.4612 2.4702
H 0.1636 0.0315 -2.6729
C -0.7284 -0.5182 -2.3615
H 2.0046 -0.6922 0.3420
C -1.0258 0.6782 1.1696
H 0.9942 1.4373 -1.3925
H 1.2689 1.5399 0.3284
N 1.9360 -0.2152 -0.5475
H -2.1051 0.5284 1.1544
H 1.6454 -0.9065 -1.2258
C 0.9529 0.8652 -0.4659
H -0.5495 -1.8691 2.1132
H -1.5224 -0.3194 -3.0783
H -0.8801 -0.1676 3.7911
H -0.5131 -1.5868 -2.4145
N -1.2214 -0.2067 -1.0332
C -0.4787 0.4161 -0.2043
H 1.1719 -0.2622 2.5566
H -0.8208 1.7087 1.4709

Structure: C/N=C(\CN)C[SiH3]

26
C10H13ClN2
C 2.8337 1.9444 0.7035
N -2.3042 -0.3799 -0.5665
C 0.7892 0.0503 0.7521
H -0.9182 -0.8177 1.7144
H 0.1320 -1.9678 0.9159
H 2.1771 -1.1549 1.8597
H -2.1424 0.7623 1.2512
C -0.3189 -0.9784 0.8181
H -1.2459 -0.7344 -3.1815
C -0.6368 -1.7852 -1.5720
N -1.3314 -1.6825 -2.8375
H -0.6167 -2.8337 -1.2588
C 1.6265 2.2241 0.0808
H 1.4863 3.1701 -0.4208
H -0.3260 1.4907 -0.3867
C -1.1926 -0.9771 -0.4163
C 2.0163 -0.2064 1.3639
C -2.8667 0.4132 0.5123
C 3.0403 0.7316 1.3469
H -2.3231 -1.8015 -2.6687
H -3.6342 -0.1698 1.0228
C 0.6112 1.2740 0.1086
H -3.3583 1.2811 0.0777
H 0.4095 -1.5005 -1.7115
Cl 4.1040 3.1204 0.6725
H 3.9894 0.5278 1.8199

Structure: C/N=C(/CN)Cc1ccc(Cl)cc1

20
C5H11N3O
H 0.0943 -1.5483 -2.7936
H 1.5732 -0.6893 -3.2332
O 0.5800 1.1989 -1.8657
C -0.2229 1.9025 0.7723
N 0.3028 -0.3585 -0.2076
C -0.0852 0.4066 0.9077
C 0.6232 0.0485 -1.4866
N -1.3735 2.3441 -0.0015
H 0.7552 -1.9402 1.9854
H 0.6711 2.3257 0.3214
H -2.2165 1.8955 0.3306
H -0.5548 -1.8658 3.1577
H -1.2401 2.1080 -0.9752
H -0.3112 2.2715 1.7910
H 0.3732 -1.3481 -0.0450
C 1.0025 -1.0898 -2.4027
H 1.5813 -1.8567 -1.8913
H -0.9335 -2.0928 1.4534
N -0.3541 -0.1340 2.0309
C -0.2650 -1.5780 2.1521

Structure: C/N=C(/CN)NC(C)=O

25
C9H13N3
H 0.6578 -1.4767 -3.2156
C -3.0167 -0.9594 1.7798
C -1.0328 -0.0554 0.8624
H 2.6565 1.7988 -1.3176
H -0.9393 -1.5778 -1.3331
H 0.2228 -0.7809 3.1595
C 1.8692 1.0560 -1.3294
C -0.1475 -0.8431 -1.3380
H -3.7243 -1.7367 1.5053
H -1.5697 0.7253 2.7916
C -0.0571 0.0383 -0.2541
C 0.9698 0.9842 -0.2728
C 0.7439 -0.7794 -2.3919
H -3.5786 -0.0368 1.9388
N 2.7025 0.1953 -3.4367
H 3.1632 1.0796 -3.5693
H 1.2389 0.1083 2.2727
N -2.0507 -0.8133 0.7016
C 1.7682 0.1746 -2.4040
C -0.7089 0.7122 2.1298
N 0.4288 0.1694 2.8771
H -2.5539 -1.2420 2.7283
H 2.3729 -0.1866 -4.3069
H -0.4954 1.7526 1.8867
H 1.0803 1.6936 0.5359

Structure: C/N=C(\CN)c1ccc(N)cc1